## Computed conformers (isolated molecules, atoms numbered as in the SMILES, hydrogens last, ±0.4 kJ/mol)

### CS(=O)(=O)c1ccc(C2CC2)s1

| conformer | shape | relative energy (kJ/mol) |
| --- | --- | --- |
| 1 | C1-S2-C5-C6 94°; C7-C8-C9-C10 -28° | 0.00 |
| 2 | C1-S2-C5-C6 -95°; C7-C8-C9-C10 -83° | 0.11 |
| 3 | C1-S2-C5-C6 94°; C7-C8-C9-C10 -106° | 0.31 |
| 4 | C1-S2-C5-C6 94°; C7-C8-C9-C10 -53° | 0.44 |

### CS(=O)(=O)c1ccc(Oc2ccccc2)s1

| conformer | shape | relative energy (kJ/mol) |
| --- | --- | --- |
| 1 | C1-S2-C5-C6 -98°; C7-C8-O9-C10 -149°; C8-O9-C10-C11 46° | 0.00 |
| 2 | C1-S2-C5-C6 -98°; C7-C8-O9-C10 -170°; C8-O9-C10-C11 -119° | 0.19 |
| 3 | C1-S2-C5-C6 93°; C7-C8-O9-C10 -140°; C8-O9-C10-C11 -143° | 0.57 |
| 4 | C1-S2-C5-C6 96°; C7-C8-O9-C10 15°; C8-O9-C10-C11 -108° | 0.69 |
| 5 | C1-S2-C5-C6 97°; C7-C8-O9-C10 -7°; C8-O9-C10-C11 -74° | 1.03 |

### CS(=O)(=O)c1ccc(S)s1

| conformer | shape | relative energy (kJ/mol) |
| --- | --- | --- |
| 1 | C1-S2-C5-C6 -93°; C7-C8-S9-H16 -107° | 0.00 |
| 2 | C1-S2-C5-C6 -93°; C7-C8-S9-H16 179° | 3.31 |
| 3 | C1-S2-C5-C6 -1°; C7-C8-S9-H16 -179° | 21.01 |
| 4 | C1-S2-C5-C6 1°; C7-C8-S9-H16 -4° | 23.62 |